## Deprotonation enthalpies, calculated (gas phase, 298.15 K, machine-learned potential, ±0.6 kcal/mol)

### COC(=O)CC(=O)CCc1ccccc1

ion formed	atom	deprotonation enthalpy (kcal/mol)
COC(=O)[CH-]C(=O)CCc1ccccc1	C	337.5
COC(=O)CC(=O)[CH-]Cc1ccccc1	C	354.1

### CCC1CCN(C(F)(F)F)C(=O)C1

ion formed	atom	deprotonation enthalpy (kcal/mol)
CCC1[CH-]C(=O)N(C(F)(F)F)CC1	C	361.9

### CC(OO)C1CC1

ion formed	atom	deprotonation enthalpy (kcal/mol)
CC(O[O-])C1CC1	O	369.0

### C=C(C=Cc1cccs1)S(C)(=O)=O

ion formed	atom	deprotonation enthalpy (kcal/mol)
C=C(C=Cc1cccs1)S([CH2-])(=O)=O	C	361.2

### C#CC(C)(OC)OC

ion formed	atom	deprotonation enthalpy (kcal/mol)
[C-]#CC(C)(OC)OC	C	369.3